Conformers of O=C(NCl)NCF (calculated, gas phase, atoms numbered as in the SMILES, hydrogens last, machine-learned potential, ±0.4 kJ/mol)

conformer  shape                                                   relative energy (kJ/mol)
1          O1-C2-N3-Cl4 -156°; O1-C2-N5-C6 10°; C2-N5-C6-F7 89°    0.0
2          O1-C2-N3-Cl4 8°; O1-C2-N5-C6 176°; C2-N5-C6-F7 70°      11.1
3          O1-C2-N3-Cl4 -12°; O1-C2-N5-C6 14°; C2-N5-C6-F7 90°     14.0
4          O1-C2-N3-Cl4 -130°; O1-C2-N5-C6 -144°; C2-N5-C6-F7 77°  17.1
5          O1-C2-N3-Cl4 131°; O1-C2-N5-C6 163°; C2-N5-C6-F7 107°   18.5